## Calculated bond strengths (isolated molecules, 298.15 K, ±2 kJ/mol)

### CC=COc1ccccc1

bond: radicals formed | bond dissociation enthalpy (kJ/mol)
C-O: CC=C[O] + phenyl radical ([c]1ccccc1) | 317.6
C-O: [CH]=CC + phenoxy radical ([O]c1ccccc1) | 333.4
C-H: [CH2]C=COc1ccccc1 + hydrogen atom ([H]) | 360.3
C-C: methyl radical ([CH3]) + [CH]=COc1ccccc1 | 437.1
C-H: CC=[C]Oc1ccccc1 + hydrogen atom ([H]) | 456.9
C-H: C[C]=COc1ccccc1 + hydrogen atom ([H]) | 466.2
C-H: CC=COc1c[c]ccc1 + hydrogen atom ([H]) | 470.8
C-H: CC=COc1[c]cccc1 + hydrogen atom ([H]) | 473.4
C-H: CC=COc1cc[c]cc1 + hydrogen atom ([H]) | 475.3

### CC=CP(C)(C)=O

C-P: CC=C[P](C)=O + methyl radical ([CH3]) | 356.2
C-H: [CH2]C=CP(C)(C)=O + hydrogen atom ([H]) | 366.4
C-P: [CH]=CC + C[P](C)=O | 404.8
C-C: methyl radical ([CH3]) + [CH]=CP(C)(C)=O | 425.1
C-H: [CH2]P(C)(=O)C=CC + hydrogen atom ([H]) | 430.6
C-H: C[C]=CP(C)(C)=O + hydrogen atom ([H]) | 443.4
C-H: CC=[C]P(C)(C)=O + hydrogen atom ([H]) | 447.9

### CC=CP(C)C

C-P: CC=C[P]C + methyl radical ([CH3]) | 293.0
C-P: [CH]=CC + C[P]C | 355.1
C-H: [CH2]C=CP(C)C + hydrogen atom ([H]) | 364.9
C-H: [CH2]P(C)C=CC + hydrogen atom ([H]) | 408.4
C-C: methyl radical ([CH3]) + [CH]=CP(C)C | 420.4
C-H: CC=[C]P(C)C + hydrogen atom ([H]) | 427.6
C-H: C[C]=CP(C)C + hydrogen atom ([H]) | 444.5

### CC=CS(C)=O

C-S: CC=C[S]=O + methyl radical ([CH3]) | 213.0
C-S: [CH]=CC + C[S]=O | 272.8
C-H: [CH2]C=CS(C)=O + hydrogen atom ([H]) | 365.4
C-C: methyl radical ([CH3]) + [CH]=CS(C)=O | 425.5
C-H: [CH2]S(=O)C=CC + hydrogen atom ([H]) | 427.3
C-H: C[C]=CS(C)=O + hydrogen atom ([H]) | 445.4
C-H: CC=[C]S(C)=O + hydrogen atom ([H]) | 454.2

### CC=C[N+](=O)[O-]

C-N: [CH]=CC + O=[N+][O-] | 304.0
C-H: [CH2]C=C[N+](=O)[O-] + hydrogen atom ([H]) | 363.5
C-C: methyl radical ([CH3]) + [CH]=C[N+](=O)[O-] | 442.2
C-H: C[C]=C[N+](=O)[O-] + hydrogen atom ([H]) | 457.4
C-H: CC=[C][N+](=O)[O-] + hydrogen atom ([H]) | 489.7

### CC=Cc1ccc(Cl)cc1

C-H: [CH2]C=Cc1ccc(Cl)cc1 + hydrogen atom ([H]) | 346.2
C-Cl: CC=Cc1cc[c]cc1 + chlorine atom ([Cl]) | 407.2
C-C: methyl radical ([CH3]) + [CH]=Cc1ccc(Cl)cc1 | 425.2
C-H: CC=[C]c1ccc(Cl)cc1 + hydrogen atom ([H]) | 434.8
C-H: C[C]=Cc1ccc(Cl)cc1 + hydrogen atom ([H]) | 450.7
C-H: CC=Cc1[c]cc(Cl)cc1 + hydrogen atom ([H]) | 472.9
C-H: CC=Cc1c[c]c(Cl)cc1 + hydrogen atom ([H]) | 477.9
C-C: [CH]=CC + Clc1cc[c]cc1 | 490.6

### CC=Cc1ccc(N)cc1

C-H: [CH2]C=Cc1ccc(N)cc1 + hydrogen atom ([H]) | 343.9
N-H: CC=Cc1ccc([NH])cc1 + hydrogen atom ([H]) | 369.2
C-C: methyl radical ([CH3]) + [CH]=Cc1ccc(N)cc1 | 423.5
C-H: CC=[C]c1ccc(N)cc1 + hydrogen atom ([H]) | 434.3
C-N: CC=Cc1cc[c]cc1 + amino radical ([NH2]) | 436.2
C-H: C[C]=Cc1ccc(N)cc1 + hydrogen atom ([H]) | 451.0
C-H: CC=Cc1[c]cc(N)cc1 + hydrogen atom ([H]) | 467.7
C-H: CC=Cc1c[c]c(N)cc1 + hydrogen atom ([H]) | 472.6
C-C: [CH]=CC + Nc1cc[c]cc1 | 491.0

### CC=Cc1ccc(OC)cc1

C-O: CC=Cc1ccc([O])cc1 + methyl radical ([CH3]) | 254.6
C-H: [CH2]C=Cc1ccc(OC)cc1 + hydrogen atom ([H]) | 345.5
C-H: [CH2]Oc1ccc(C=CC)cc1 + hydrogen atom ([H]) | 408.0
C-C: methyl radical ([CH3]) + [CH]=Cc1ccc(OC)cc1 | 424.0
C-O: CC=Cc1cc[c]cc1 + methoxy radical (C[O]) | 426.7
C-H: CC=[C]c1ccc(OC)cc1 + hydrogen atom ([H]) | 436.4
C-H: C[C]=Cc1ccc(OC)cc1 + hydrogen atom ([H]) | 451.0
C-H: CC=Cc1[c]cc(OC)cc1 + hydrogen atom ([H]) | 468.1
C-H: CC=Cc1c[c]c(OC)cc1 + hydrogen atom ([H]) | 471.0
C-C: [CH]=CC + COc1cc[c]cc1 | 491.3